## Reaction enthalpies from bond strengths, computed (isolated molecules, 298.15 K, bond dissociation enthalpies in kJ/mol, ±2 kJ/mol)

CCCOc1cccc(S)c1 + Cl (hydrogen chloride) -> CCl (chloromethane) + CCOc1cccc(S)c1; broken C-C in CCCOc1cccc(S)c1 380.1, Cl-H in Cl (hydrogen chloride) 431.1; formed C-Cl in CCl (chloromethane) 349.7, C-H in CCOc1cccc(S)c1 430.5; ΔH 811.2 - 780.2 = 31.0 kJ/mol